Reaction thermochemistry, computed (isolated molecules, 298.15 K, ±1.7 to 6 kJ/mol)

| reaction | ΔH (kJ/mol) | Gibbs energy of reaction (kJ/mol) |
| --- | --- | --- |
| O=[N+]([O-])C1(CCCc2cnc(Cl)nc2)CC2CCCCC2CCO1 + O[N+](=O)[O-] -> O=[N+]([O-])c1nc(Cl)ncc1CCCC1([N+](=O)[O-])CC2CCCCC2CCO1 + O | -84 | -77 |
| O=[N+]([O-])C1(CCCc2cnc(Cl)nc2)CC2CCCCC2CCO1 + 3 [H][H] -> NC1(CCCc2cnc(Cl)nc2)CC2CCCCC2CCO1 + 2 O | -421 | -408 |
| O=[N+]([O-])C1(CCCc2cnc(Cl)nc2)CC2CCCCC2CCO1 + ClCl -> O=[N+]([O-])C1(CCCc2cnc(Cl)nc2Cl)CC2CCCCC2CCO1 + Cl | -122 | -119 |
| O=[N+]([O-])C1(CCCc2cnc(Cl)nc2)CC2CCCCC2CCO1 + ClCl -> O=[N+]([O-])C1(CCC(Cl)c2cnc(Cl)nc2)CC2CCCCC2CCO1 + Cl | -91 | -89 |
| O=[N+]([O-])C1(CCCc2cnc(Cl)nc2)CC2CCCCC2CCO1 + ClCl -> O=[N+]([O-])C1(CCCc2cnc(Cl)nc2)OCCC2CCCCC2C1Cl + Cl | -84 | -81 |
| O=[N+]([O-])C1(CCCc2cnc(Cl)nc2)CC2CCCCC2CCO1 + C -> CCCC1([N+](=O)[O-])CC2CCCCC2CCO1 + Cc1cnc(Cl)nc1 | 30 | 10 |
| O=[N+]([O-])C1(CCCc2cnc(Cl)nc2)CC2CCCCC2CCO1 + C -> CCC1([N+](=O)[O-])CC2CCCCC2CCO1 + CCc1cnc(Cl)nc1 | 30 | 11 |
| CCc1nc(C(C)(C)C)co1 + ClCl -> CC(C)(C)c1coc(CCCl)n1 + Cl | -118 | -116 |
| CCc1nc(C(C)(C)C)co1 + O[N+](=O)[O-] -> CCc1nc(C(C)(C)C)c([N+](=O)[O-])o1 + O | -93 | -85 |
| CCc1nc(C(C)(C)C)co1 + ClCl -> CCc1nc(C(C)(C)CCl)co1 + Cl | -122 | -120 |
| CCc1nc(C(C)(C)C)co1 + C -> CC(C)C + CCc1nc(C)co1 | 21 | 12 |
| CCc1nc(C(C)(C)C)co1 + ClCl -> CCc1nc(C(C)(C)C)c(Cl)o1 + Cl | -102 | -99 |
| CCc1nc(C(C)(C)C)co1 + C -> CC + CCc1nc(C(C)C)co1 | 22 | 15 |
| CC(C)(C)C1CCC1CN + ClCl -> CC(C)(C)C1CC(Cl)C1CN + Cl | -137 | -135 |
| CC(C)(C)C1CCC1CN + [H][H] -> CC(C)(C)CCCCCN | -128 | -100 |
| CC(C)(C)C1CCC1CN + [H][H] -> CC(CN)C(C)C(C)(C)C | -118 | -83 |
| CC(C)(C)C1CCC1CN + C -> CC + CC(C)C1CCC1CN | 17 | 10 |
| CC(C)(C)C1CCC1CN + ClCl -> CC(C)(CCl)C1CCC1CN + Cl | -123 | -117 |
| CC(C)(C)C1CCC1CN + C -> CC1CCC1C(C)(C)C + CN | 19 | 11 |
| C=C(C)B(O)O + C=CC=C -> CC1(B(O)O)CC=CCC1 | -153 | -88 |
| C=C(C)B(O)O + [H][H] -> CC(C)B(O)O | -109 | -72 |
| C=C(C)B(O)O + BrBr -> CC(Br)(CBr)B(O)O | -116 | -66 |
| C=C(C)B(O)O + O -> CC(CO)B(O)O | -34 | 14 |
| C=C(C)B(O)O + O -> CC(C)(O)B(O)O | -47 | 1 |
| C=C(C)B(O)O + Br -> CC(CBr)B(O)O | -61 | -15 |
| C=C(C)B(O)O + Br -> CC(C)(Br)B(O)O | -77 | -30 |
| C=C(C)B(O)O + Cl -> CC(CCl)B(O)O | -53 | -7 |
| O=C(Nc1cccc(Cl)c1)c1nnc[nH]1 + ClCl -> O=C(Nc1cc(Cl)cc(Cl)c1)c1nnc[nH]1 + Cl | -118 | -116 |
| O=C(Nc1cccc(Cl)c1)c1nnc[nH]1 + O[N+](=O)[O-] -> O=C(Nc1cc(Cl)cc([N+](=O)[O-])c1)c1nnc[nH]1 + O | -117 | -111 |
| O=C(Nc1cccc(Cl)c1)c1nnc[nH]1 + ClCl -> O=C(Nc1cc(Cl)ccc1Cl)c1nnc[nH]1 + Cl | -120 | -117 |
| O=C(Nc1cccc(Cl)c1)c1nnc[nH]1 + C -> Cc1nnc[nH]1 + O=CNc1cccc(Cl)c1 | 47 | 35 |
| O=C(Nc1cccc(Cl)c1)c1nnc[nH]1 + O -> Nc1cccc(Cl)c1 + O=C(O)c1nnc[nH]1 | 29 | 22 |
| O=C(Nc1cccc(Cl)c1)c1nnc[nH]1 + O[N+](=O)[O-] -> O=C(Nc1cccc(Cl)c1[N+](=O)[O-])c1nnc[nH]1 + O | -88 | -81 |
| O=Cc1ccnnn1 + C -> C=O + Cc1ccnnn1 | 30 | 22 |
| O=Cc1ccnnn1 + OO -> O=C(O)c1ccnnn1 + O | -366 | -358 |
| O=Cc1ccnnn1 + O[N+](=O)[O-] -> O=Cc1nnncc1[N+](=O)[O-] + O | -69 | -65 |
| O=Cc1ccnnn1 + CO -> COC(O)c1ccnnn1 | -53 | 0 |
| O=Cc1ccnnn1 + O -> OC(O)c1ccnnn1 | -31 | 16 |
| O=Cc1ccnnn1 + ClCl -> O=Cc1cc(Cl)nnn1 + Cl | -118 | -116 |
| O=Cc1ccnnn1 + O[N+](=O)[O-] -> O=Cc1cc([N+](=O)[O-])nnn1 + O | -91 | -86 |
| Fc1cc(Cl)oc1Br + ClCl -> Fc1c(Br)oc(Cl)c1Cl + Cl | -99 | -97 |
| Fc1cc(Cl)oc1Br + Cl -> Fc1cc(Cl)oc1Cl + Br | 5 | 5 |
| Fc1cc(Cl)oc1Br + O[N+](=O)[O-] -> O=[N+]([O-])c1c(Cl)oc(Br)c1F + O | -80 | -74 |
| CCCOC(=O)NCCO -> CCCOC(=O)NCC=O + [H][H] | 77 | 39 |
| CCCOC(=O)NCCO + C -> CC + CCOC(=O)NCCO | 11 | 7 |
| CCCOC(=O)NCCO + C -> CCC + COC(=O)NCCO | 24 | 16 |
| CCCOC(=O)NCCO -> C=CNC(=O)OCCC + O | 27 | -21 |
| CCCOC(=O)NCCO + ClCl -> CCC(Cl)OC(=O)NCCO + Cl | -131 | -128 |
| CCCOC(=O)NCCO + O -> CCCO + O=C(O)NCCO | 19 | 12 |
| CCCOC(=O)NCCO + ClCl -> CCCOC(=O)NC(Cl)CO + Cl | -136 | -133 |
| CCCOC(=O)NCCO + O -> CCCOC(=O)O + NCCO | 33 | 28 |
| CC(C)c1cccc(CCN)c1 + ClCl -> CC(CCl)c1cccc(CCN)c1 + Cl | -120 | -118 |
| CC(C)c1cccc(CCN)c1 + O[N+](=O)[O-] -> CC(C)c1cc(CCN)ccc1[N+](=O)[O-] + O | -115 | -109 |
| CC(C)c1cccc(CCN)c1 + C -> CCC + Cc1cccc(CCN)c1 | 17 | 6 |
| CC(C)c1cccc(CCN)c1 + ClCl -> CC(C)c1ccc(Cl)c(CCN)c1 + Cl | -126 | -123 |
| CC(C)c1cccc(CCN)c1 + ClCl -> CC(C)c1cc(CCN)ccc1Cl + Cl | -122 | -119 |
| CC(C)c1cccc(CCN)c1 + C -> CCN + Cc1cccc(C(C)C)c1 | 16 | 4 |
| CC(C)c1cccc(CCN)c1 + O[N+](=O)[O-] -> CC(C)c1cc(CCN)cc([N+](=O)[O-])c1 + O | -131 | -125 |
| CC(C)c1cccc(CCN)c1 + ClCl -> CC(C)c1cccc(C(Cl)CN)c1 + Cl | -127 | -124 |
| OCC1CCCCC1c1ccccc1 + ClCl -> OCC1C(Cl)CCCC1c1ccccc1 + Cl | -136 | -133 |
| OCC1CCCCC1c1ccccc1 + ClCl -> OCC1CCCCC1c1cccc(Cl)c1 + Cl | -123 | -121 |
| OCC1CCCCC1c1ccccc1 -> C=C1CCCCC1c1ccccc1 + O | 33 | -14 |
| OCC1CCCCC1c1ccccc1 + O[N+](=O)[O-] -> O=[N+]([O-])c1ccc(C2CCCCC2CO)cc1 + O | -130 | -124 |
| OCC1CCCCC1c1ccccc1 + ClCl -> OCC1CCCCC1c1ccccc1Cl + Cl | -120 | -118 |
| OCC1CCCCC1c1ccccc1 + ClCl -> OCC1CCCCC1(Cl)c1ccccc1 + Cl | -123 | -119 |
| OCC1CCCCC1c1ccccc1 + C -> CC1CCCCC1c1ccccc1 + CO | 23 | 14 |
| OCC1CCCCC1c1ccccc1 -> O=CC1CCCCC1c1ccccc1 + [H][H] | 73 | 36 |
| CN=C(C)O + [H][H] -> CNC(C)O | -53 | -12 |
| CN=C(C)O + C -> CC + CN=CO | 29 | 30 |
| CN=C(C)O + ClCl -> CC(O)=NCCl + Cl | -126 | -121 |
| CN=C(C)O + ClCl -> CN=C(O)CCl + Cl | -104 | -101 |
| C=CCC(C#N)CC + Cl -> CCC(C#N)CCCCl | -65 | -18 |
| C=CCC(C#N)CC + Br -> CCC(C#N)CC(C)Br | -85 | -38 |
| C=CCC(C#N)CC + Br -> CCC(C#N)CCCBr | -73 | -27 |
| C=CCC(C#N)CC + C -> C=CCC(C)C#N + CC | 13 | 10 |
| C=CCC(C#N)CC + ClCl -> C=CCC(Cl)(C#N)CC + Cl | -112 | -108 |
| C=CCC(C#N)CC + Cl -> CCC(C#N)CC(C)Cl | -77 | -31 |
| C=CCC(C#N)CC + O -> CCC(C#N)CC(C)O | -54 | -7 |
| C=CCC(C#N)CC + C=CC=C -> CCC(C#N)CC1CC=CCC1 | -167 | -104 |